Calculated vibrations of NC(=O)/N=C/C=C/c1ccco1, C8H8N2O2 (isolated molecules, harmonic)

Harmonic vibrations (cm^-1): 35, 55, 65, 106, 162, 188, 202, 264, 286, 355, 391, 502, 538, 604, 622, 674, 676, 758, 771, 777, 822, 876, 888, 899, 926, 955, 991, 1035, 1046, 1102, 1108, 1178, 1194, 1229, 1283, 1307, 1319, 1349, 1386, 1430, 1519, 1594, 1607, 1663, 1683, 1778, 3076, 3174, 3203, 3260, 3271, 3293, 3627, 3773
Zero-point energy: 95.6 kcal/mol
Entropy at 298.15 K (vibrations below 60 cm^-1 counted as 60): 444.0 J/(mol K)
Rotational constants (GHz): 4.524, 0.293, 0.275